# Tautomers, calculated (isolated molecules, 298.15 K, machine-learned potential, ±0.6 kcal/mol)

tautomer A: tautomer B, ΔH (A to B) (kcal/mol), ΔG (A to B) (kcal/mol)
COC(=O)c1ccc(NC(C)=O)nn1: C=C(O)Nc1ccc(C(=O)OC)nn1, 21.6, 22.4
COC(=O)c1ccc(NC(C)=O)nn1: C=C(O)N=C1C=CC(=C(O)OC)N=N1, 58.4, 59.6
COC(=O)c1ccc(NC(C)=O)nn1: COC(=O)c1ccc(=NC(C)=O)[nH]n1, 4.1, 4.7
COC(=O)c1ccc(NC(C)=O)nn1: COC(=O)C1C=CC(=NC(C)=O)N=N1, 41.5, 41.4
COC(=O)c1ccc(OC(C)=O)nn1: C=C(O)Oc1ccc(C(=O)OC)nn1, 20.1, 21.1
COc1ccc(O)nn1: COc1ccc(=O)[nH]n1, -4.9, -5.0